# Bond dissociation enthalpies, calculated (isolated molecules, 298.15 K, some bonds left out, machine-learned potential, ±0.02 eV)

## NC(=O)CC(=O)C=CCF

{"bond": "C-H", "radicals_formed": "NC(=O)CC(=O)C=C[CH]F + hydrogen atom, [H]", "bond_dissociation_enthalpy_ev": 3.498}
{"bond": "C-C", "radicals_formed": "[CH2]C(N)=O + O=[C]C=CCF", "bond_dissociation_enthalpy_ev": 3.528}
{"bond": "C-C", "radicals_formed": "N[C]=O + [CH2]C(=O)C=CCF", "bond_dissociation_enthalpy_ev": 3.541}
{"bond": "C-H", "radicals_formed": "NC(=O)[CH]C(=O)C=CCF + hydrogen atom, [H]", "bond_dissociation_enthalpy_ev": 3.963}
{"bond": "C-F", "radicals_formed": "[CH2]C=CC(=O)CC(N)=O + fluorine atom, [F]", "bond_dissociation_enthalpy_ev": 4.099}
{"bond": "C-C", "radicals_formed": "NC(=O)C[C]=O + [CH]=CCF", "bond_dissociation_enthalpy_ev": 4.263}
{"bond": "C-N", "radicals_formed": "amino radical, [NH2] + O=[C]CC(=O)C=CCF", "bond_dissociation_enthalpy_ev": 4.396}
{"bond": "C-C", "radicals_formed": "[CH]=CC(=O)CC(N)=O + [CH2]F", "bond_dissociation_enthalpy_ev": 4.443}
{"bond": "C-H", "radicals_formed": "NC(=O)CC(=O)C=[C]CF + hydrogen atom, [H]", "bond_dissociation_enthalpy_ev": 4.772}
{"bond": "C-H", "radicals_formed": "NC(=O)CC(=O)[C]=CCF + hydrogen atom, [H]", "bond_dissociation_enthalpy_ev": 4.884}
{"bond": "N-H", "radicals_formed": "[NH]C(=O)CC(=O)C=CCF + hydrogen atom, [H]", "bond_dissociation_enthalpy_ev": 4.947}

## c1ncc(C2CC2)s1

{"bond": "C-H", "radicals_formed": "c1ncc([C]2CC2)s1 + hydrogen atom, [H]", "bond_dissociation_enthalpy_ev": 4.160}
{"bond": "C-H", "radicals_formed": "[CH]1CC1c1cncs1 + hydrogen atom, [H]", "bond_dissociation_enthalpy_ev": 4.728}
{"bond": "C-H", "radicals_formed": "[c]1ncc(C2CC2)s1 + hydrogen atom, [H]", "bond_dissociation_enthalpy_ev": 4.802}
{"bond": "C-H", "radicals_formed": "[c]1ncsc1C1CC1 + hydrogen atom, [H]", "bond_dissociation_enthalpy_ev": 4.956}
{"bond": "C-C", "radicals_formed": "[c]1cncs1 + [CH]1CC1", "bond_dissociation_enthalpy_ev": 5.127}

## COC1(N)CCCOC1NO

{"bond": "N-O", "radicals_formed": "COC1(N)CCCOC1[NH] + hydroxyl radical, [OH]", "bond_dissociation_enthalpy_ev": 2.683}
{"bond": "C-N", "radicals_formed": "COC1(N)[CH]OCCC1 + [NH]O", "bond_dissociation_enthalpy_ev": 3.148}
{"bond": "O-H", "radicals_formed": "COC1(N)CCCOC1N[O] + hydrogen atom, [H]", "bond_dissociation_enthalpy_ev": 3.334}
{"bond": "C-O", "radicals_formed": "methoxy radical, C[O] + N[C]1CCCOC1NO", "bond_dissociation_enthalpy_ev": 3.585}
{"bond": "N-H", "radicals_formed": "COC1(N)CCCOC1[N]O + hydrogen atom, [H]", "bond_dissociation_enthalpy_ev": 3.721}
{"bond": "C-N", "radicals_formed": "CO[C]1CCCOC1NO + amino radical, [NH2]", "bond_dissociation_enthalpy_ev": 3.857}
{"bond": "C-H", "radicals_formed": "[CH2]OC1(N)CCCOC1NO + hydrogen atom, [H]", "bond_dissociation_enthalpy_ev": 4.117}
{"bond": "C-H", "radicals_formed": "COC1(N)CCCO[C]1NO + hydrogen atom, [H]", "bond_dissociation_enthalpy_ev": 4.139}
{"bond": "C-H", "radicals_formed": "COC1(N)CC[CH]OC1NO + hydrogen atom, [H]", "bond_dissociation_enthalpy_ev": 4.196}
{"bond": "C-H", "radicals_formed": "COC1(N)[CH]CCOC1NO + hydrogen atom, [H]", "bond_dissociation_enthalpy_ev": 4.292}
{"bond": "C-H", "radicals_formed": "COC1(N)C[CH]COC1NO + hydrogen atom, [H]", "bond_dissociation_enthalpy_ev": 4.304}
{"bond": "N-H", "radicals_formed": "COC1([NH])CCCOC1NO + hydrogen atom, [H]", "bond_dissociation_enthalpy_ev": 4.405}